# Bond dissociation enthalpies, computed (gas phase, 298.15 K, machine-learned potential, ±2 kJ/mol)

## O=C1OC(Br)CC1[N+](=O)[O-]

bond: radicals formed | bond dissociation enthalpy (kJ/mol)
C-Br: O=C1O[CH]CC1[N+](=O)[O-] + [Br] | 285
C-H: O=C1O[C](Br)CC1[N+](=O)[O-] + [H] | 414
C-H: O=C1OC(Br)[CH]C1[N+](=O)[O-] + [H] | 416
C-H: O=C1OC(Br)C[C]1[N+](=O)[O-] + [H] | 408
C-N: O=C1[CH]CC(Br)O1 + O=[N+][O-] | 207

## O=C1OC(Br)CC1c1ccccc1

C-Br: O=C1O[CH]CC1c1ccccc1 + [Br] | 289
C-C: O=C1[CH]CC(Br)O1 + [c]1ccccc1 | 408
C-H: O=C1O[C](Br)CC1c1ccccc1 + [H] | 412
C-H: O=C1OC(Br)[CH]C1c1ccccc1 + [H] | 410
C-H: O=C1OC(Br)C[C]1c1ccccc1 + [H] | 344
C-H: O=C1OC(Br)CC1c1[c]cccc1 + [H] | 473
C-H: O=C1OC(Br)CC1c1c[c]ccc1 + [H] | 473
C-H: O=C1OC(Br)CC1c1cc[c]cc1 + [H] | 473

## O=C1OC(C(=O)O)CC1Br

C-C: O=C1O[CH]CC1Br + O=[C]O | 364
C-O: O=[C]C1CC(Br)C(=O)O1 + [OH] | 455
C-Br: O=C1[CH]CC(C(=O)O)O1 + [Br] | 256
C-H: O=C(O)[C]1CC(Br)C(=O)O1 + [H] | 371
O-H: [O]C(=O)C1CC(Br)C(=O)O1 + [H] | 465
C-H: O=C1OC(C(=O)O)[CH]C1Br + [H] | 406
C-H: O=C1OC(C(=O)O)C[C]1Br + [H] | 384

## O=C1OC(C(=O)O)CC1Cl

C-C: O=C1O[CH]CC1Cl + O=[C]O | 366
C-O: O=[C]C1CC(Cl)C(=O)O1 + [OH] | 456
C-Cl: O=C1[CH]CC(C(=O)O)O1 + [Cl] | 314
C-H: O=C(O)[C]1CC(Cl)C(=O)O1 + [H] | 374
O-H: [O]C(=O)C1CC(Cl)C(=O)O1 + [H] | 467
C-H: O=C1OC(C(=O)O)[CH]C1Cl + [H] | 417
C-H: O=C1OC(C(=O)O)C[C]1Cl + [H] | 381

## O=C1OC(C(=O)O)CC1F

C-C: O=C1O[CH]CC1F + O=[C]O | 366
C-O: O=[C]C1CC(F)C(=O)O1 + [OH] | 460
C-F: O=C1[CH]CC(C(=O)O)O1 + [F] | 431
C-H: O=C(O)[C]1CC(F)C(=O)O1 + [H] | 374
O-H: [O]C(=O)C1CC(F)C(=O)O1 + [H] | 468
C-H: O=C1OC(C(=O)O)[CH]C1F + [H] | 423
C-H: O=C1OC(C(=O)O)C[C]1F + [H] | 395

## O=C1OC(C(=O)O)CC1O

C-C: O=C1O[CH]CC1O + O=[C]O | 367
C-O: O=[C]C1CC(O)C(=O)O1 + [OH] | 458
C-O: O=C1[CH]CC(C(=O)O)O1 + [OH] | 375
C-H: O=C(O)[C]1CC(O)C(=O)O1 + [H] | 375
O-H: [O]C(=O)C1CC(O)C(=O)O1 + [H] | 467
C-H: O=C1OC(C(=O)O)[CH]C1O + [H] | 427
C-H: O=C1OC(C(=O)O)C[C]1O + [H] | 359
O-H: [O]C1CC(C(=O)O)OC1=O + [H] | 456

## O=C1OC(C(=O)O)CC1S

C-C: O=C1O[CH]CC1S + O=[C]O | 367
C-O: O=[C]C1CC(S)C(=O)O1 + [OH] | 458
C-S: O=C1[CH]CC(C(=O)O)O1 + [SH] | 284
C-H: O=C(O)[C]1CC(S)C(=O)O1 + [H] | 372
O-H: [O]C(=O)C1CC(S)C(=O)O1 + [H] | 467
C-H: O=C1OC(C(=O)O)[CH]C1S + [H] | 418
C-H: O=C1OC(C(=O)O)C[C]1S + [H] | 350
S-H: O=C1OC(C(=O)O)CC1[S] + [H] | 374

## O=C1OC(C(F)(F)F)CC1C(F)(F)F

C-C: O=C1O[CH]CC1C(F)(F)F + F[C](F)F | 399
C-F: O=C1OC([C](F)F)CC1C(F)(F)F + [F] | 531
C-C: O=C1[CH]CC(C(F)(F)F)O1 + F[C](F)F | 380
C-F: O=C1OC(C(F)(F)F)CC1[C](F)F + [F] | 529
C-H: O=C1O[C](C(F)(F)F)CC1C(F)(F)F + [H] | 416
C-H: O=C1OC(C(F)(F)F)[CH]C1C(F)(F)F + [H] | 422
C-H: O=C1OC(C(F)(F)F)C[C]1C(F)(F)F + [H] | 409